Calculated conformers (isolated molecules, atoms numbered as in the SMILES, hydrogens last, machine-learned potential, ±0.1 kcal/mol)

**C=C(C)/C=C\C=C/CN**

| conformer | shape | relative energy (kcal/mol) |
| --- | --- | --- |
| 1 | C1-C2-C4-C5 -180°; C4-C5-C6-C7 179°; C6-C7-C8-N9 114°; C7-C8-N9-H21 62° | 0.00 |
| 2 | C1-C2-C4-C5 180°; C4-C5-C6-C7 -179°; C6-C7-C8-N9 -124°; C7-C8-N9-H21 65° | 0.01 |
| 3 | C1-C2-C4-C5 45°; C4-C5-C6-C7 -172°; C6-C7-C8-N9 -116°; C7-C8-N9-H21 54° | 0.13 |
| 4 | C1-C2-C4-C5 179°; C4-C5-C6-C7 -178°; C6-C7-C8-N9 -122°; C7-C8-N9-H21 -173° | 1.41 |
| 5 | C1-C2-C4-C5 45°; C4-C5-C6-C7 -175°; C6-C7-C8-N9 27°; C7-C8-N9-H21 59° | 2.09 |

**C=C(C)/C=C\C=C\CN**

| conformer | shape | relative energy (kcal/mol) |
| --- | --- | --- |
| 1 | C1-C2-C4-C5 180°; C4-C5-C6-C7 180°; C6-C7-C8-N9 0°; C7-C8-N9-H21 -59° | 0.00 |
| 2 | C1-C2-C4-C5 180°; C4-C5-C6-C7 179°; C6-C7-C8-N9 -125°; C7-C8-N9-H21 64° | 0.00 |
| 3 | C1-C2-C4-C5 179°; C4-C5-C6-C7 180°; C6-C7-C8-N9 116°; C7-C8-N9-H21 64° | 0.03 |
| 4 | C1-C2-C4-C5 179°; C4-C5-C6-C7 -180°; C6-C7-C8-N9 -6°; C7-C8-N9-H21 -68° | 0.08 |
| 5 | C1-C2-C4-C5 -46°; C4-C5-C6-C7 177°; C6-C7-C8-N9 1°; C7-C8-N9-H21 -59° | 0.40 |

**C=C(C)/C=C/C=C/CO**

| conformer | shape | relative energy (kcal/mol) |
| --- | --- | --- |
| 1 | C1-C2-C4-C5 -180°; C4-C5-C6-C7 -180°; C6-C7-C8-O9 -120°; C7-C8-O9-H21 55° | 0.00 |
| 2 | C1-C2-C4-C5 180°; C4-C5-C6-C7 180°; C6-C7-C8-O9 -8°; C7-C8-O9-H21 -62° | 0.54 |
| 3 | C1-C2-C4-C5 -180°; C4-C5-C6-C7 -180°; C6-C7-C8-O9 125°; C7-C8-O9-H21 170° | 1.26 |
| 4 | C1-C2-C4-C5 -180°; C4-C5-C6-C7 -180°; C6-C7-C8-O9 -114°; C7-C8-O9-H21 -61° | 1.48 |
| 5 | C1-C2-C4-C5 -33°; C4-C5-C6-C7 179°; C6-C7-C8-O9 -120°; C7-C8-O9-H21 54° | 3.14 |